A distorted molecule: calculated positions (Å) and forces (eV/Å, ±0.009); atoms in the order of the SMILES, hydrogens last

# CN(C)[C@H]1C[C@@H]1O

Energy above the relaxed shape: 1.019 eV

atom,x (Å),y (Å),z (Å),Fx (eV/Å),Fy (eV/Å),Fz (eV/Å)
C1,-1.167,1.638,-0.170,5.251,-0.767,0.964
N2,0.126,0.822,-0.497,-2.497,-1.872,2.080
C3,0.355,0.679,-1.912,-2.655,-0.075,0.671
C4,-0.132,-0.552,0.056,2.128,0.635,0.806
C5,1.198,-1.335,0.460,-4.281,0.503,0.671
C6,0.215,-0.757,1.519,0.948,-0.168,-3.050
O7,-0.606,-1.583,2.209,0.202,-2.144,2.083
H8,-0.883,2.583,-0.526,-0.360,1.549,-0.354
H9,-1.972,1.232,-0.619,-2.863,-1.258,-1.570
H10,-1.221,1.614,0.906,-0.292,0.173,0.226
H11,0.540,1.640,-2.238,0.531,1.991,-1.209
H12,-0.575,0.316,-2.439,1.005,-0.121,0.158
H13,1.208,0.091,-2.032,1.102,-1.172,-0.567
H14,-0.953,-1.172,-0.346,0.384,0.463,0.128
H15,2.086,-0.833,0.285,1.542,0.555,-0.269
H16,1.042,-2.381,0.360,0.580,-0.715,-0.258
H17,0.597,0.068,2.030,0.345,1.382,0.746
H18,-0.060,-2.115,2.862,-1.069,1.041,-1.258